# Bond dissociation enthalpies, calculated (isolated molecules, 298.15 K, ±0.4 kcal/mol)

## C1CC2SCC12

bond: radicals formed | bond dissociation enthalpy (kcal/mol)
C-H: [CH]1SC2CCC12 + hydrogen atom, [H] | 93.2
C-H: [CH]1CC2CSC12 + hydrogen atom, [H] | 97.8
C-H: [CH]1CC2SCC12 + hydrogen atom, [H] | 99.7
C-H: C1CC2CS[C]12 + hydrogen atom, [H] | 100.2
C-H: C1CC2SC[C]12 + hydrogen atom, [H] | 101.7

## C1CC2SCC2N1

C-H: [CH]1SC2CCNC12 + hydrogen atom, [H] | 93.1
C-H: [CH]1CC2SCC2N1 + hydrogen atom, [H] | 93.2
N-H: C1CC2SCC2[N]1 + hydrogen atom, [H] | 94.2
C-H: C1CC2SC[C]2N1 + hydrogen atom, [H] | 95.8
C-H: [CH]1CNC2CSC12 + hydrogen atom, [H] | 97.7
C-H: C1C[C]2SCC2N1 + hydrogen atom, [H] | 98.3

## C1CC2SCCC2CO1

C-H: C1C[C]2SCCC2CO1 + hydrogen atom, [H] | 90.3
C-H: [CH]1CC2COCCC2S1 + hydrogen atom, [H] | 91.0
C-H: [CH]1OCCC2SCCC12 + hydrogen atom, [H] | 95.3
C-H: [CH]1CC2SCCC2CO1 + hydrogen atom, [H] | 97.1
C-H: C1CC2SCC[C]2CO1 + hydrogen atom, [H] | 98.1
C-H: [CH]1CSC2CCOCC12 + hydrogen atom, [H] | 98.5
C-H: [CH]1COCC2CCSC12 + hydrogen atom, [H] | 98.7